Conformers, computed (isolated molecules, atoms numbered as in the SMILES, hydrogens last, ±0.4 kJ/mol)

**C=C[C@H]1C(=O)N[C@H]1[S@@](C)=O**

conformer: shape | relative energy (kJ/mol)
1: C1-C2-C3-C4 132°; N6-C7-S8-C9 -177° | 0.0
2: C1-C2-C3-C4 3°; N6-C7-S8-C9 -174° | 3.8

**C=C[C@H]1C(=O)N[C@@H]1[S@](C)=O**

1: C1-C2-C3-C4 130°; N6-C7-S8-C9 180° | 0.0
2: C1-C2-C3-C4 129°; N6-C7-S8-C9 64° | 4.5
3: C1-C2-C3-C4 10°; N6-C7-S8-C9 61° | 5.2
4: C1-C2-C3-C4 -135°; N6-C7-S8-C9 -60° | 10.4